**Calculated bond lengths and angles (isolated molecules, atoms numbered as in the SMILES, hydrogens last)**

Fc1ccc(/C=C/C=N/[SiH3])cc1:

bond: length (Å)
- F1-C2: 1.341
- C2:C3: 1.381
- C3:C4: 1.389
- C4:C5: 1.398
- C5-C6: 1.461
- C6=C7: 1.344
- C7-C8: 1.455
- C8=N9: 1.275
- N9-Si10: 1.735
- C5:C11: 1.401
- C11:C12: 1.385
- C12:C2: 1.386

angle: value (degrees)
- F1-C2-C3: 119.0
- F1-C2-C12: 118.7
- C3-C2-C12: 122.3
- C2-C3-C4: 118.2
- C3-C4-C5: 121.4
- C4-C5-C6: 118.9
- C4-C5-C11: 118.4
- C6-C5-C11: 122.7
- C5-C6-C7: 127.0
- C6-C7-C8: 121.0
- C7-C8-N9: 122.4
- C8-N9-Si10: 122.3
- C5-C11-C12: 121.0
- C11-C12-C2: 118.7

Fc1ccc(/C=C/C=N\[SiH3])cc1:

bond: length (Å)
- F1-C2: 1.341
- C2:C3: 1.381
- C3:C4: 1.389
- C4:C5: 1.398
- C5-C6: 1.461
- C6=C7: 1.344
- C7-C8: 1.460
- C8=N9: 1.273
- N9-Si10: 1.727
- C5:C11: 1.401
- C11:C12: 1.385
- C12:C2: 1.386

angle: value (degrees)
- F1-C2-C3: 119.0
- F1-C2-C12: 118.8
- C3-C2-C12: 122.3
- C2-C3-C4: 118.2
- C3-C4-C5: 121.4
- C4-C5-C6: 118.8
- C4-C5-C11: 118.4
- C6-C5-C11: 122.8
- C5-C6-C7: 127.2
- C6-C7-C8: 120.3
- C7-C8-N9: 127.8
- C8-N9-Si10: 131.1
- C5-C11-C12: 121.0
- C11-C12-C2: 118.7

Fc1ccc(/C=C\C=N/[SiH3])cc1:

bond: length (Å)
- F1-C2: 1.341
- C2:C3: 1.382
- C3:C4: 1.389
- C4:C5: 1.399
- C5-C6: 1.469
- C6=C7: 1.346
- C7-C8: 1.465
- C8=N9: 1.274
- N9-Si10: 1.730
- C5:C11: 1.399
- C11:C12: 1.387
- C12:C2: 1.384

angle: value (degrees)
- F1-C2-C3: 118.9
- F1-C2-C12: 118.8
- C3-C2-C12: 122.3
- C2-C3-C4: 118.6
- C3-C4-C5: 121.0
- C4-C5-C6: 122.5
- C4-C5-C11: 118.4
- C6-C5-C11: 119.0
- C5-C6-C7: 127.5
- C6-C7-C8: 125.1
- C7-C8-N9: 126.8
- C8-N9-Si10: 131.3
- C5-C11-C12: 121.3
- C11-C12-C2: 118.4